Electron affinities of radicals, computed (gas phase, 298.15 K, ±0.02 eV)

radical: anion; electron affinity (eV)
- [O]C(=O)c1cc(Br)n[nH]1: O=C([O-])c1cc(Br)n[nH]1; 4.331
- O=C(O)C1=CC(Br)=N[N]1: O=C(O)c1cc(Br)n[n-]1; 3.862
- CC(C)(C)COC(=O)[C](N)C1CC1: CC(C)(C)COC(=O)[C-](N)C1CC1; 1.036
- CC(C)(C)COC(=O)C([NH])C1CC1: CC(C)(C)COC(=O)C([NH-])C1CC1; 1.363